Computed bonds broken and formed (isolated molecules, 298.15 K, bond dissociation enthalpies in kJ/mol, machine-learned potential, ±3 kJ/mol)

CC(=O)C(N)(O)Cc1ccc(F)cc1 + Cl (hydrogen chloride) → CC(=O)C(N)(O)C(Cl)c1ccc(F)cc1 + [H][H] (hydrogen): ΔH 70 kJ/mol
  broken: C-H in CC(=O)C(N)(O)Cc1ccc(F)cc1 377, Cl-H in Cl (hydrogen chloride) 431
  formed: C-Cl in CC(=O)C(N)(O)C(Cl)c1ccc(F)cc1 303, H-H in [H][H] (hydrogen) 435